**Effects of one substituent, computed (gas phase, 298.15 K, from a machine-learned potential, ±2 kJ/mol)**

**Bond dissociation enthalpy**

substituent: molecule | product | bond dissociation enthalpy (kJ/mol)
acetamido: C=C(C)c1ccc(NC(C)=O)cc1 | C=C(C)c1c[c]c(NC(C)=O)cc1 + [H] | 472
H: C=C(C)c1ccccc1 (isopropenylbenzene) | C=C(C)c1c[c]ccc1 + [H] | 469
methyl: C=C(C)c1ccc(C)cc1 | C=C(C)c1c[c]c(C)cc1 + [H] | 470
trimethylsilyl: C=C(C)c1ccc([Si](C)(C)C)cc1 | C=C(C)c1c[c]c([Si](C)(C)C)cc1 + [H] | 464
carbamoyl: C=C(C)c1ccc(C(N)=O)cc1 | C=C(C)c1c[c]c(C(N)=O)cc1 + [H] | 463
dimethylamino: C=C(C)c1ccc(N(C)C)cc1 | C=C(C)c1c[c]c(N(C)C)cc1 + [H] | 464
mercapto: C=C(C)c1ccc(S)cc1 | C=C(C)c1c[c]c(S)cc1 + [H] | 471

substituent: molecule | product | bond dissociation enthalpy (kJ/mol)
cyano: CC(C)(C)c1ccc(C#N)nn1 | CC(C)(C)c1[c]cc(C#N)nn1 + [H] | 464
vinyl: C=Cc1ccc(C(C)(C)C)nn1 | C=Cc1c[c]c(C(C)(C)C)nn1 + [H] | 460
acetoxy: CC(=O)Oc1ccc(C(C)(C)C)nn1 | CC(=O)Oc1c[c]c(C(C)(C)C)nn1 + [H] | 462
carbamoyl: CC(C)(C)c1ccc(C(N)=O)nn1 | CC(C)(C)c1[c]cc(C(N)=O)nn1 + [H] | 463
hydroxy: CC(C)(C)c1ccc(O)nn1 | CC(C)(C)c1[c]cc(O)nn1 + [H] | 462
hydroxymethyl: CC(C)(C)c1ccc(CO)nn1 | CC(C)(C)c1[c]cc(CO)nn1 + [H] | 463
phenyl: CC(C)(C)c1ccc(-c2ccccc2)nn1 | CC(C)(C)c1[c]cc(-c2ccccc2)nn1 + [H] | 460
methyl: Cc1ccc(C(C)(C)C)nn1 | Cc1c[c]c(C(C)(C)C)nn1 + [H] | 459
trifluoromethyl: CC(C)(C)c1ccc(C(F)(F)F)nn1 | CC(C)(C)c1[c]cc(C(F)(F)F)nn1 + [H] | 461
methylsulfonyl: CC(C)(C)c1ccc(S(C)(=O)=O)nn1 | CC(C)(C)c1[c]cc(S(C)(=O)=O)nn1 + [H] | 464
dimethylamino: CN(C)c1ccc(C(C)(C)C)nn1 | CN(C)c1c[c]c(C(C)(C)C)nn1 + [H] | 458
tert-butyl: CC(C)(C)c1ccc(C(C)(C)C)nn1 | CC(C)(C)c1[c]cc(C(C)(C)C)nn1 + [H] | 458
methoxy: COc1ccc(C(C)(C)C)nn1 | COc1c[c]c(C(C)(C)C)nn1 + [H] | 461
acetamido: CC(=O)Nc1ccc(C(C)(C)C)nn1 | CC(=O)Nc1c[c]c(C(C)(C)C)nn1 + [H] | 463
chloro: CC(C)(C)c1ccc(Cl)nn1 | CC(C)(C)c1[c]cc(Cl)nn1 + [H] | 462
benzyl: CC(C)(C)c1ccc(Cc2ccccc2)nn1 | CC(C)(C)c1[c]cc(Cc2ccccc2)nn1 + [H] | 460
methylthio: CSc1ccc(C(C)(C)C)nn1 | CSc1c[c]c(C(C)(C)C)nn1 + [H] | 461
ethyl: CCc1ccc(C(C)(C)C)nn1 | CCc1c[c]c(C(C)(C)C)nn1 + [H] | 459
ethynyl: C#Cc1ccc(C(C)(C)C)nn1 | C#Cc1c[c]c(C(C)(C)C)nn1 + [H] | 461
carboxy: CC(C)(C)c1ccc(C(=O)O)nn1 | CC(C)(C)c1[c]cc(C(=O)O)nn1 + [H] | 465

**Deprotonation enthalpy**

substituent: molecule | product | deprotonation enthalpy (kJ/mol)
formyl: NCC(=O)OCC=O | [NH-]CC(=O)OCC=O | 1602
ethyl: CCCOC(=O)CN | CCCOC(=O)C[NH-] | 1627
cyclopropyl: NCC(=O)OCC1CC1 | [NH-]CC(=O)OCC1CC1 | 1623
hydroxymethyl: NCC(=O)OCCO | [NH-]CC(=O)OCCO | 1569
cyano: N#CCOC(=O)CN | N#CCOC(=O)C[NH-] | 1570
chloro: NCC(=O)OCCl | [NH-]CC(=O)OCCl | 1597
H: COC(=O)CN | COC(=O)C[NH-] | 1628
aminomethyl: NCCOC(=O)CN | [NH-]CC(=O)OCCN | 1596
trifluoromethyl: NCC(=O)OCC(F)(F)F | [NH-]CC(=O)OCC(F)(F)F | 1602
methoxy: COCOC(=O)CN | COCOC(=O)C[NH-] | 1608
fluoro: NCC(=O)OCF | [NH-]CC(=O)OCF | 1597
hydroxy: NCC(=O)OCO | [NH-]CC(=O)OCO | 1609
methylthio: CSCOC(=O)CN | CSCOC(=O)C[NH-] | 1605
dimethylamino: CN(C)COC(=O)CN | CN(C)COC(=O)C[NH-] | 1617
isopropyl: CC(C)COC(=O)CN | CC(C)COC(=O)C[NH-] | 1624
amino: NCOC(=O)CN | [NH-]CC(=O)OCN | 1597
acetoxy: CC(=O)OCOC(=O)CN | CC(=O)OCOC(=O)C[NH-] | 1613
ethynyl: C#CCOC(=O)CN | C#CCOC(=O)C[NH-] | 1605
bromo: NCC(=O)OCBr | [NH-]CC(=O)OCBr | 1585
benzyl: NCC(=O)OCCc1ccccc1 | [NH-]CC(=O)OCCc1ccccc1 | 1608